Reaction energies, computed (isolated molecules, 298.15 K, ±0.5 to 1.3 kcal/mol):

reaction	type	heat of reaction (kcal/mol)
NC(=O)Oc1cnns1 + O -> NC(=O)O + Oc1cnns1	hydrolysis of the C(=O)-O bond	0.1
NC(=O)Oc1cnns1 + O[N+](=O)[O-] -> NC(=O)Oc1snnc1[N+](=O)[O-] + O	nitration of the aromatic ring with nitric acid	-18.8
NC(=O)Oc1cnns1 + O -> N + O=C(O)Oc1cnns1	hydrolysis of the C(=O)-N bond	6.1
NC(=O)Oc1cnns1 + ClCl -> NC(=O)Oc1snnc1Cl + Cl	chlorination of the aromatic ring	-22.5
NC(=O)Oc1nnon1 + O -> NC(=O)O + Oc1nnon1	hydrolysis of the C(=O)-O bond	-6.0
NC(=O)Oc1nnon1 + O -> N + O=C(O)Oc1nnon1	hydrolysis of the C(=O)-N bond	8.5
NC(=O)Oc1nsnc1N(CCCc1cccc(N)c1)C(N)=O + ClCl -> NC(=O)Oc1nsnc1N(C(N)=O)C(Cl)CCc1cccc(N)c1 + Cl	chlorination of a saturated carbon	-24.8
NC(=O)Oc1nsnc1N(CCCc1cccc(N)c1)C(N)=O + C -> CCCc1cccc(N)c1 + CN(C(N)=O)c1nsnc1OC(N)=O	exchange of groups with methane	8.4
NC(=O)Oc1nsnc1N(CCCc1cccc(N)c1)C(N)=O + O[N+](=O)[O-] -> NC(=O)Oc1nsnc1N(CCCc1cc(N)ccc1[N+](=O)[O-])C(N)=O + O	nitration of the aromatic ring with nitric acid	-27.8
NC(=O)Oc1nsnc1N(CCCc1cccc(N)c1)C(N)=O + ClCl -> NC(=O)Oc1nsnc1N(CC(Cl)Cc1cccc(N)c1)C(N)=O + Cl	chlorination of a saturated carbon	-32.4
NC(=O)Oc1nsnc1N(CCCc1cccc(N)c1)C(N)=O + O -> N + NC(=O)N(CCCc1cccc(N)c1)c1nsnc1OC(=O)O	hydrolysis of the C(=O)-N bond	7.0
NC(=O)Oc1nsnc1N(CCCc1cccc(N)c1)C(N)=O + O -> NC(=O)N(CCCc1cccc(N)c1)c1nsnc1O + NC(=O)O	hydrolysis of the C(=O)-O bond	-4.4
NC(=O)Oc1nsnc1N(CCCc1cccc(N)c1)C(N)=O + ClCl -> NC(=O)Oc1nsnc1N(CCCc1ccc(Cl)c(N)c1)C(N)=O + Cl	chlorination of the aromatic ring	-28.5
NC(=O)Oc1nsnc1N(CCCc1cccc(N)c1)C(N)=O + O -> NC(=O)O + NC(=O)Oc1nsnc1NCCCc1cccc(N)c1	hydrolysis of the C(=O)-N bond	0.3
NC(=O)SC1CC1S + ClCl -> NC(=O)SC1(Cl)CC1S + Cl	chlorination of a saturated carbon	-25.4
NC(=O)SC1CC1S + [H][H] -> CC(S)CSC(N)=O	opening of the three-membered ring with hydrogen	-38.0
NC(=O)SC1CC1S + OO -> NC(=O)S(=O)C1CC1S + O	oxidation of the sulfur atom with hydrogen peroxide	-47.4
NC(=O)SC1CC1S + O -> N + O=C(O)SC1CC1S	hydrolysis of the C(=O)-N bond	2.6
NC(=O)c1[nH]c(O)nc1B(O)O + O -> N + O=C(O)c1[nH]c(O)nc1B(O)O	hydrolysis of the C(=O)-N bond	4.5
NC(=O)c1[nH]c(O)nc1B(O)O + C -> Cc1[nH]c(O)nc1B(O)O + NC=O	exchange of groups with methane	13.8
NC(=O)c1[nH]ccc1COC(=O)c1cc2cccnc2o1 + O[N+](=O)[O-] -> NC(=O)c1[nH]ccc1COC(=O)c1cc2c([N+](=O)[O-])ccnc2o1 + O	nitration of the aromatic ring with nitric acid	-27.0
NC(=O)c1[nH]ccc1COC(=O)c1cc2cccnc2o1 + ClCl -> NC(=O)c1[nH]c(Cl)cc1COC(=O)c1cc2cccnc2o1 + Cl	chlorination of the aromatic ring	-26.2
NC(=O)c1[nH]ccc1COC(=O)c1cc2cccnc2o1 + O -> N + O=C(OCc1cc[nH]c1C(=O)O)c1cc2cccnc2o1	hydrolysis of the C(=O)-N bond	3.9
NC(=O)c1[nH]ccc1COC(=O)c1cc2cccnc2o1 + ClCl -> NC(=O)c1[nH]ccc1COC(=O)c1cc2ccc(Cl)nc2o1 + Cl	chlorination of the aromatic ring	-29.4
NC(=O)c1[nH]ccc1COC(=O)c1cc2cccnc2o1 + O -> NC(=O)c1[nH]ccc1CO + O=C(O)c1cc2cccnc2o1	hydrolysis of the C(=O)-O bond	4.4
NC(=O)c1[nH]ccc1COC(=O)c1cc2cccnc2o1 + ClCl -> NC(=O)c1[nH]ccc1C(Cl)OC(=O)c1cc2cccnc2o1 + Cl	chlorination of a saturated carbon	-26.9
NC(=O)c1[nH]ccc1COC(=O)c1cc2cccnc2o1 + C -> Cc1[nH]ccc1COC(=O)c1cc2cccnc2o1 + NC=O	exchange of groups with methane	14.0
NC(=O)c1[nH]ccc1COC(=O)c1cc2cccnc2o1 + C -> Cc1cc2cccnc2o1 + NC(=O)c1[nH]ccc1COC=O	exchange of groups with methane	4.4
NC(=O)c1[nH]cnc1C(=O)O + ClCl -> NC(=O)c1[nH]c(Cl)nc1C(=O)O + Cl	chlorination of the aromatic ring	-25.8
NC(=O)c1[nH]cnc1C(=O)O + CO -> COC(=O)c1nc[nH]c1C(N)=O + O	esterification with methanol	-1.8
NC(=O)c1[nH]cnc1C(=O)O + O -> N + O=C(O)c1nc[nH]c1C(=O)O	hydrolysis of the C(=O)-N bond	4.3
NC(=O)c1[nH]cnc1C(=O)O + C -> Cc1nc[nH]c1C(N)=O + O=CO	exchange of groups with methane	14.6
NC(=O)c1[nH]cnc1C(=O)O + CN -> CNC(=O)c1nc[nH]c1C(N)=O + O	condensation of the acid with methylamine	-10.8
NC(=O)c1[nH]cnc1C(=O)O + O[N+](=O)[O-] -> NC(=O)c1[nH]c([N+](=O)[O-])nc1C(=O)O + O	nitration of the aromatic ring with nitric acid	-21.7
NC(=O)c1c(O)nc(OC(F)(F)F)nc1CO + ClCl -> NC(=O)c1c(O)nc(OC(F)(F)F)nc1C(O)Cl + Cl	chlorination of a saturated carbon	-31.9
NC(=O)c1c(O)nc(OC(F)(F)F)nc1CO + C -> CO + Cc1nc(OC(F)(F)F)nc(O)c1C(N)=O	exchange of groups with methane	7.7
NC(=O)c1c(O)nc(OC(F)(F)F)nc1CO + O -> N + O=C(O)c1c(O)nc(OC(F)(F)F)nc1CO	hydrolysis of the C(=O)-N bond	3.1
NC(=O)c1c(O)nc(OC(F)(F)F)nc1CO -> NC(=O)c1c(O)nc(OC(F)(F)F)nc1C=O + [H][H]	loss of hydrogen from the alcohol	20.9
NC(=O)c1c(O)nc(OC(F)(F)F)nc1CO + C -> Cc1c(O)nc(OC(F)(F)F)nc1CO + NC=O	exchange of groups with methane	9.8
NC(=O)c1c[nH]c(NC(=O)c2ccsc2)c1 + ClCl -> NC(=O)c1c[nH]c(NC(=O)c2ccsc2)c1Cl + Cl	chlorination of the aromatic ring	-28.7
NC(=O)c1c[nH]c(NC(=O)c2ccsc2)c1 + C -> Cc1c[nH]c(NC(=O)c2ccsc2)c1 + NC=O	exchange of groups with methane	10.5
NC(=O)c1c[nH]c(NC(=O)c2ccsc2)c1 + ClCl -> NC(=O)c1cc(NC(=O)c2ccsc2)[nH]c1Cl + Cl	chlorination of the aromatic ring	-27.2
NC(=O)c1c[nH]c(NC(=O)c2ccsc2)c1 + C -> Cc1ccsc1 + NC(=O)c1c[nH]c(NC=O)c1	exchange of groups with methane	9.4
NC(=O)c1c[nH]c(NC(=O)c2ccsc2)c1 + O[N+](=O)[O-] -> NC(=O)c1c[nH]c(NC(=O)c2cscc2[N+](=O)[O-])c1 + O	nitration of the aromatic ring with nitric acid	-25.8
NC(=O)c1c[nH]c(NC(=O)c2ccsc2)c1 + O -> N + O=C(O)c1c[nH]c(NC(=O)c2ccsc2)c1	hydrolysis of the C(=O)-N bond	-0.8
NC(=O)c1c[nH]c(NC(=O)c2ccsc2)c1 + O -> NC(=O)c1c[nH]c(N)c1 + O=C(O)c1ccsc1	hydrolysis of the C(=O)-N bond	5.6
NC(=O)c1c[nH]c(NC(=O)c2ccsc2)c1 + O[N+](=O)[O-] -> NC(=O)c1c[nH]c(NC(=O)c2ccsc2[N+](=O)[O-])c1 + O	nitration of the aromatic ring with nitric acid	-23.3
NC(=O)c1c[nH]nn1 + O -> N + O=C(O)c1c[nH]nn1	hydrolysis of the C(=O)-N bond	4.9
NC(=O)c1c[nH]nn1 + ClCl -> NC(=O)c1nn[nH]c1Cl + Cl	chlorination of the aromatic ring	-22.8
NC(=O)c1c[nH]nn1 + C -> Cc1c[nH]nn1 + NC=O	exchange of groups with methane	10.4
NC(=O)c1c[nH]nn1 + O[N+](=O)[O-] -> NC(=O)c1nn[nH]c1[N+](=O)[O-] + O	nitration of the aromatic ring with nitric acid	-15.9